Relaxed molecules, calculated positions (Å). Atoms in the order of the SMILES, hydrogens last

CC(=O)Cc1ccc(-c2ccc(C#N)cc2)cc1

| atom | x (Å) | y (Å) | z (Å) |
| --- | --- | --- | --- |
| C1 | -3.881 | 0.878 | -2.654 |
| C2 | -2.656 | 0.664 | -3.502 |
| O3 | -2.265 | 1.487 | -4.298 |
| C4 | -1.898 | -0.637 | -3.282 |
| C5 | -1.048 | -0.523 | -2.041 |
| C6 | 0.000 | 0.397 | -1.997 |
| C7 | 0.777 | 0.532 | -0.856 |
| C8 | 0.531 | -0.253 | 0.275 |
| C9 | 1.362 | -0.110 | 1.487 |
| C10 | 1.729 | -1.231 | 2.238 |
| C11 | 2.512 | -1.102 | 3.375 |
| C12 | 2.942 | 0.163 | 3.780 |
| C13 | 3.753 | 0.305 | 4.953 |
| N14 | 4.409 | 0.422 | 5.901 |
| C15 | 2.583 | 1.291 | 3.040 |
| C16 | 1.802 | 1.150 | 1.905 |
| C17 | -0.518 | -1.171 | 0.229 |
| C18 | -1.299 | -1.301 | -0.913 |
| H19 | -4.262 | 1.883 | -2.796 |
| H20 | -4.645 | 0.152 | -2.934 |
| H21 | -3.642 | 0.710 | -1.604 |
| H22 | -2.600 | -1.464 | -3.172 |
| H23 | -1.276 | -0.808 | -4.159 |
| H24 | 0.205 | 1.009 | -2.866 |
| H25 | 1.599 | 1.235 | -0.851 |
| H26 | 1.418 | -2.215 | 1.915 |
| H27 | 2.800 | -1.973 | 3.945 |
| H28 | 2.913 | 2.269 | 3.362 |
| H29 | 1.509 | 2.028 | 1.348 |
| H30 | -0.741 | -1.774 | 1.099 |
| H31 | -2.113 | -2.015 | -0.926 |

CC(=O)[C@H]1C=C1Br

| atom | x (Å) | y (Å) | z (Å) |
| --- | --- | --- | --- |
| C1 | -0.150 | 1.561 | 0.045 |
| C2 | 0.957 | 0.575 | -0.226 |
| O3 | 2.073 | 0.929 | -0.542 |
| C4 | 0.645 | -0.882 | -0.101 |
| C5 | -0.419 | -1.367 | 0.893 |
| C6 | -0.740 | -1.389 | -0.352 |
| Br7 | -1.965 | -1.760 | -1.670 |
| H8 | -0.525 | 1.443 | 1.062 |
| H9 | -0.991 | 1.385 | -0.626 |
| H10 | 0.232 | 2.568 | -0.093 |
| H11 | 1.498 | -1.516 | -0.321 |
| H12 | -0.613 | -1.549 | 1.933 |

O[C@H]1C[C@@H]1/C=C/c1ccco1

| atom | x (Å) | y (Å) | z (Å) |
| --- | --- | --- | --- |
| O1 | 1.261 | 3.921 | -0.986 |
| C2 | 0.559 | 2.719 | -0.873 |
| C3 | 0.561 | 1.854 | -2.080 |
| C4 | 1.319 | 1.412 | -0.851 |
| C5 | 0.855 | 0.306 | 0.009 |
| C6 | -0.164 | -0.517 | -0.274 |
| C7 | -0.641 | -1.561 | 0.602 |
| C8 | -1.639 | -2.479 | 0.459 |
| C9 | -1.649 | -3.259 | 1.656 |
| C10 | -0.661 | -2.758 | 2.435 |
| O11 | -0.035 | -1.723 | 1.813 |
| H12 | 1.585 | 4.159 | -0.115 |
| H13 | -0.350 | 2.760 | -0.285 |
| H14 | 1.155 | 2.205 | -2.909 |
| H15 | -0.353 | 1.345 | -2.346 |
| H16 | 2.391 | 1.544 | -0.909 |
| H17 | 1.372 | 0.182 | 0.953 |
| H18 | -0.692 | -0.438 | -1.215 |
| H19 | -2.281 | -2.580 | -0.398 |
| H20 | -2.302 | -4.077 | 1.903 |
| H21 | -0.292 | -3.011 | 3.411 |

C#CC[C@H](OC(C)=O)[S@@](C)=O

| atom | x (Å) | y (Å) | z (Å) |
| --- | --- | --- | --- |
| C1 | -2.464 | -2.118 | -1.508 |
| C2 | -1.886 | -1.062 | -1.473 |
| C3 | -1.158 | 0.203 | -1.412 |
| C4 | -0.033 | 0.131 | -0.400 |
| O5 | -0.608 | 0.027 | 0.895 |
| C6 | 0.267 | -0.322 | 1.867 |
| C7 | -0.417 | -0.437 | 3.192 |
| O8 | 1.439 | -0.501 | 1.651 |
| S9 | 0.969 | 1.694 | -0.473 |
| C10 | 2.368 | 0.954 | -1.321 |
| O11 | 0.303 | 2.596 | -1.444 |
| H12 | -2.985 | -3.042 | -1.546 |
| H13 | -0.736 | 0.449 | -2.386 |
| H14 | -1.824 | 1.023 | -1.150 |
| H15 | 0.628 | -0.715 | -0.575 |
| H16 | -0.776 | 0.546 | 3.492 |
| H17 | 0.282 | -0.816 | 3.927 |
| H18 | -1.279 | -1.094 | 3.106 |
| H19 | 2.028 | 0.506 | -2.253 |
| H20 | 2.819 | 0.216 | -0.660 |
| H21 | 3.066 | 1.760 | -1.529 |

C#CCCN(C=O)CC#C

| atom | x (Å) | y (Å) | z (Å) |
| --- | --- | --- | --- |
| C1 | -2.132 | -0.425 | -2.216 |
| C2 | -1.319 | 0.399 | -1.880 |
| C3 | -0.321 | 1.378 | -1.453 |
| C4 | 0.698 | 0.789 | -0.478 |
| N5 | 0.076 | 0.306 | 0.741 |
| C6 | -0.259 | 1.198 | 1.702 |
| O7 | -0.104 | 2.400 | 1.603 |
| C8 | -0.125 | -1.117 | 0.930 |
| C9 | 1.137 | -1.851 | 1.071 |
| C10 | 2.184 | -2.438 | 1.172 |
| H11 | -2.855 | -1.138 | -2.526 |
| H12 | -0.815 | 2.223 | -0.972 |
| H13 | 0.208 | 1.761 | -2.326 |
| H14 | 1.233 | -0.042 | -0.933 |
| H15 | 1.415 | 1.563 | -0.211 |
| H16 | -0.699 | 0.725 | 2.593 |
| H17 | -0.732 | -1.256 | 1.825 |
| H18 | -0.690 | -1.518 | 0.087 |
| H19 | 3.104 | -2.958 | 1.270 |

C=CC[C@H](N)[S@](C)=O

| atom | x (Å) | y (Å) | z (Å) |
| --- | --- | --- | --- |
| C1 | -1.131 | 0.603 | 2.712 |
| C2 | -0.272 | 0.109 | 1.822 |
| C3 | 0.236 | 0.880 | 0.641 |
| C4 | -0.276 | 0.341 | -0.691 |
| N5 | -1.707 | 0.328 | -0.741 |
| S6 | 0.367 | -1.367 | -1.034 |
| C7 | 1.982 | -0.871 | -1.644 |
| O8 | -0.413 | -1.815 | -2.220 |
| H9 | -1.477 | 0.013 | 3.548 |
| H10 | -1.504 | 1.615 | 2.627 |
| H11 | 0.079 | -0.911 | 1.933 |
| H12 | 1.329 | 0.877 | 0.635 |
| H13 | -0.086 | 1.919 | 0.718 |
| H14 | 0.103 | 0.941 | -1.522 |
| H15 | -2.093 | -0.121 | 0.080 |
| H16 | -2.016 | -0.182 | -1.561 |
| H17 | 2.542 | -0.378 | -0.852 |
| H18 | 1.839 | -0.209 | -2.496 |
| H19 | 2.500 | -1.774 | -1.955 |

CC(C)C(=O)CCC(=O)[N+](=O)[O-]

| atom | x (Å) | y (Å) | z (Å) |
| --- | --- | --- | --- |
| C1 | -0.089 | -0.701 | -2.293 |
| C2 | -0.884 | 0.409 | -1.595 |
| C3 | -2.375 | 0.263 | -1.856 |
| C4 | -0.571 | 0.333 | -0.117 |
| O5 | -1.220 | -0.344 | 0.650 |
| C6 | 0.631 | 1.120 | 0.371 |
| C7 | 1.012 | 0.734 | 1.785 |
| C8 | 1.471 | -0.688 | 1.822 |
| O9 | 1.777 | -1.397 | 0.928 |
| N10 | 1.595 | -1.265 | 3.262 |
| O11 | 1.543 | -0.449 | 4.173 |
| O12 | 1.751 | -2.461 | 3.362 |
| H13 | -0.436 | -1.675 | -1.950 |
| H14 | 0.980 | -0.632 | -2.089 |
| H15 | -0.237 | -0.640 | -3.369 |
| H16 | -0.528 | 1.375 | -1.965 |
| H17 | -2.941 | 1.064 | -1.383 |
| H18 | -2.572 | 0.288 | -2.927 |
| H19 | -2.734 | -0.682 | -1.456 |
| H20 | 0.372 | 2.180 | 0.326 |
| H21 | 1.459 | 0.972 | -0.323 |
| H22 | 0.176 | 0.844 | 2.472 |
| H23 | 1.821 | 1.354 | 2.174 |

CP(C)[C@H]1O[C@@H]1[S@](C)=O

| atom | x (Å) | y (Å) | z (Å) |
| --- | --- | --- | --- |
| C1 | 0.417 | -0.566 | 2.361 |
| P2 | 0.811 | 1.079 | 1.654 |
| C3 | 2.576 | 0.799 | 1.231 |
| C4 | 0.138 | 0.872 | -0.036 |
| O5 | 0.234 | -0.422 | -0.698 |
| C6 | -1.042 | 0.071 | -0.347 |
| S7 | -2.092 | 0.621 | -1.714 |
| C8 | -2.086 | -0.974 | -2.537 |
| O9 | -1.282 | 1.536 | -2.547 |
| H10 | 0.636 | -1.371 | 1.659 |
| H11 | -0.629 | -0.613 | 2.664 |
| H12 | 1.023 | -0.699 | 3.257 |
| H13 | 2.711 | -0.127 | 0.673 |
| H14 | 2.946 | 1.634 | 0.636 |
| H15 | 3.160 | 0.757 | 2.149 |
| H16 | 0.328 | 1.690 | -0.725 |
| H17 | -1.583 | -0.479 | 0.418 |
| H18 | -2.553 | -1.715 | -1.890 |
| H19 | -1.052 | -1.234 | -2.755 |
| H20 | -2.659 | -0.860 | -3.453 |